Bond dissociation enthalpy by substituent (computed, isolated molecules, 298.15 K, machine-learned potential, ±0.03 eV):

| substituent | molecule | product | bond dissociation enthalpy (eV) |
| --- | --- | --- | --- |
| methylsulfonyl | CS(=O)(=O)CC(O)CF | CS(=O)(=O)C[CH]CF + [OH] | 4.172 |
| phenyl | OC(CF)Cc1ccccc1 | [OH] + FC[CH]Cc1ccccc1 | 4.204 |
| methoxy | COCC(O)CF | COC[CH]CF + [OH] | 4.242 |
| acetyl | CC(=O)CC(O)CF | CC(=O)C[CH]CF + [OH] | 4.228 |
| isopropyl | CC(C)CC(O)CF | CC(C)C[CH]CF + [OH] | 4.193 |
| cyano | N#CCC(O)CF | N#CC[CH]CF + [OH] | 4.232 |
| benzyl | OC(CF)CCc1ccccc1 | [OH] + FC[CH]CCc1ccccc1 | 4.222 |
| acetamido | CC(=O)NCC(O)CF | CC(=O)NC[CH]CF + [OH] | 4.314 |

| substituent | molecule | product | bond dissociation enthalpy (eV) |
| --- | --- | --- | --- |
| hydroxymethyl | O=P(O)(O)Oc1cccc(CCO)c1 | O=P(O)(O)Oc1[c]ccc(CCO)c1 + [H] | 4.996 |
| trifluoromethyl | O=P(O)(O)Oc1cccc(CC(F)(F)F)c1 | O=P(O)(O)Oc1[c]ccc(CC(F)(F)F)c1 + [H] | 5.006 |
| bromo | O=P(O)(O)Oc1cccc(CBr)c1 | O=P(O)(O)Oc1[c]ccc(CBr)c1 + [H] | 5.006 |
| vinyl | C=CCc1cccc(OP(=O)(O)O)c1 | C=CCc1cc[c]c(OP(=O)(O)O)c1 + [H] | 4.993 |
| amino | NCc1cccc(OP(=O)(O)O)c1 | NCc1cc[c]c(OP(=O)(O)O)c1 + [H] | 4.998 |
| H | Cc1cccc(OP(=O)(O)O)c1 | Cc1cc[c]c(OP(=O)(O)O)c1 + [H] | 4.999 |
| chloro | O=P(O)(O)Oc1cccc(CCl)c1 | O=P(O)(O)Oc1[c]ccc(CCl)c1 + [H] | 5.005 |

| substituent | molecule | product | bond dissociation enthalpy (eV) |
| --- | --- | --- | --- |
| 2-thienyl | COc1ccc(CCCc2cccs2)cc1 | [CH2]Cc1ccc(OC)cc1 + [CH2]c1cccs1 | 3.321 |
| H | CCCc1ccc(OC)cc1 | [CH3] + [CH2]Cc1ccc(OC)cc1 | 3.901 |
| methylsulfinyl | COc1ccc(CCCS(C)=O)cc1 | [CH2]Cc1ccc(OC)cc1 + [CH2]S(C)=O | 3.954 |
| carbamoyl | COc1ccc(CCCC(N)=O)cc1 | [CH2]Cc1ccc(OC)cc1 + [CH2]C(N)=O | 3.810 |
| bromo | COc1ccc(CCCBr)cc1 | [CH2]Cc1ccc(OC)cc1 + [CH2]Br | 3.970 |
| chloro | COc1ccc(CCCCl)cc1 | [CH2]Cc1ccc(OC)cc1 + [CH2]Cl | 3.914 |
| carboxy | COc1ccc(CCCC(=O)O)cc1 | [CH2]Cc1ccc(OC)cc1 + [CH2]C(=O)O | 3.785 |